Computed reaction enthalpies from bond strengths (isolated molecules, 298.15 K, bond dissociation enthalpies in kJ/mol, from a machine-learned potential, ±3 kJ/mol)

COC(=O)CC(=O)Nc1cccc(F)c1 + chloromethane, CCl -> methyl acetate, COC(C)=O + O=C(CCl)Nc1cccc(F)c1
Broken: C-C in COC(=O)CC(=O)Nc1cccc(F)c1 381, C-Cl in chloromethane, CCl 350
Formed: C-C in methyl acetate, COC(C)=O 395, C-Cl in O=C(CCl)Nc1cccc(F)c1 334
ΔH = 731 - 729 = 2 kJ/mol